## Enthalpies of homolysis, calculated (gas phase, 298.15 K, machine-learned potential, ±0.02 eV)

### OCN1CCC(F)C1

bond,radicals formed,enthalpy of homolysis (eV)
C-N,[CH2]O + FC1CC[N]C1,3.435
C-H,OCN1[CH]C(F)CC1 + [H],3.896
C-O,[OH] + [CH2]N1CCC(F)C1,3.907
C-H,OCN1[CH]CC(F)C1 + [H],4.007
C-H,O[CH]N1CCC(F)C1 + [H],4.058
C-H,OCN1C[CH]C(F)C1 + [H],4.267
C-H,OCN1CC[C](F)C1 + [H],4.336
O-H,[O]CN1CCC(F)C1 + [H],4.573
C-F,OCN1C[CH]CC1 + [F],4.901

### C=Cc1cc(N)n[nH]1

bond,radicals formed,enthalpy of homolysis (eV)
N-H,C=CC1=CC(N)=N[N]1 + [H],3.900
N-H,C=Cc1cc([NH])n[nH]1 + [H],3.914
C-H,C=[C]c1cc(N)n[nH]1 + [H],4.532
C-N,C=Cc1c[c]n[nH]1 + [NH2],4.737
C-H,[CH]=Cc1cc(N)n[nH]1 + [H],4.812
C-H,C=Cc1[c]c(N)n[nH]1 + [H],5.232
C-C,[CH]=C + Nc1c[c][nH]n1,5.346

### COC=CC=CC(F)F

bond,radicals formed,enthalpy of homolysis (eV)
C-O,[CH3] + [O]C=CC=CC(F)F,2.467
C-H,COC=CC=C[C](F)F + [H],3.738
C-H,[CH2]OC=CC=CC(F)F + [H],4.287
C-F,COC=CC=C[CH]F + [F],4.393
C-O,C[O] + [CH]=CC=CC(F)F,4.444
C-H,COC=C[C]=CC(F)F + [H],4.490
C-H,COC=[C]C=CC(F)F + [H],4.583
C-C,[CH]=CC=COC + F[CH]F,4.630
C-H,CO[C]=CC=CC(F)F + [H],4.779
C-H,COC=CC=[C]C(F)F + [H],4.909
C-C,[CH]=COC + [CH]=CC(F)F,5.168